Calculated positions (Å), relaxed positions (Å), forces (eV/Å, ±0.009) and work on the way back, half of force times distance (eV), distorted molecules. Atoms in the order of the SMILES, hydrogens last

OB(O)c1ccc([SiH3])cc1

atom,x (Å),y (Å),z (Å),x0 (Å),y0 (Å),z0 (Å),Fx (eV/Å),Fy (eV/Å),Fz (eV/Å),work (eV)
O1,3.126,-1.650,-0.653,3.095,-1.670,-0.641,-0.275,-0.260,-0.160,0.006
B2,2.710,-0.511,-0.053,2.674,-0.518,-0.037,-1.797,0.241,0.003,0.032
O3,3.498,0.408,0.557,3.512,0.387,0.552,1.791,-0.483,0.037,0.018
C4,1.140,-0.219,-0.035,1.144,-0.219,-0.018,0.533,0.440,0.513,0.005
C5,0.665,0.954,0.587,0.644,0.939,0.587,-0.610,-2.237,-1.732,0.023
C6,-0.693,1.190,0.539,-0.719,1.206,0.601,-2.178,1.240,1.705,0.091
C7,-1.635,0.286,0.026,-1.632,0.322,0.012,1.447,-0.380,-0.377,-0.002
Si8,-3.450,0.622,0.038,-3.463,0.660,0.064,0.193,0.583,1.290,0.027
C9,-1.090,-0.908,-0.547,-1.130,-0.834,-0.596,-5.051,2.816,0.429,0.195
C10,0.185,-1.102,-0.584,0.233,-1.100,-0.610,5.532,-1.646,-0.513,0.138
H11,4.056,-1.827,-0.615,4.041,-1.816,-0.633,0.590,-0.121,-0.025,-0.005
H12,4.439,0.111,0.543,4.443,0.167,0.521,-1.113,0.655,0.131,0.015
H13,1.340,1.627,0.987,1.334,1.634,1.047,1.088,1.266,0.838,0.026
H14,-1.131,2.070,1.099,-1.076,2.114,1.071,0.765,-0.731,-0.888,0.017
H15,-4.125,0.078,-1.095,-4.111,0.072,-1.124,-0.376,-0.454,-0.829,0.011
H16,-4.037,0.058,1.278,-4.080,0.069,1.269,-0.052,-0.055,-0.142,0.001
H17,-3.682,2.078,0.105,-3.696,2.118,0.092,0.026,0.029,-0.086,0.001
H18,-1.788,-1.484,-1.086,-1.811,-1.532,-1.069,-0.487,-1.197,-0.363,0.031
H19,0.568,-2.000,-1.081,0.601,-1.999,-1.087,-0.027,0.299,0.171,-0.001

Sum of the work: 0.629 eV. Energy above the relaxed shape: 0.608 eV

COc1ccc([SiH2]CCCO)cc1

atom,x (Å),y (Å),z (Å),x0 (Å),y0 (Å),z0 (Å),Fx (eV/Å),Fy (eV/Å),Fz (eV/Å),work (eV)
C1,-1.746,3.022,-3.284,-1.757,3.040,-3.189,7.496,0.093,8.437,0.360
O2,-1.451,1.645,-3.344,-1.577,1.637,-3.222,0.159,0.525,1.389,0.073
C3,-0.726,1.147,-2.198,-0.745,1.102,-2.292,-5.993,-7.313,-12.834,0.825
C4,-0.105,1.740,-1.382,-0.078,1.835,-1.317,7.403,12.247,11.323,1.050
C5,0.736,1.180,-0.375,0.752,1.171,-0.412,1.881,0.220,0.752,0.000
C6,0.887,-0.193,-0.512,0.937,-0.212,-0.448,0.913,1.965,4.212,0.139
Si7,1.993,-0.950,0.674,2.036,-1.083,0.781,3.154,-3.301,2.858,0.440
C8,1.234,-2.395,1.874,1.089,-2.358,1.791,-4.744,1.728,-5.074,0.586
C9,-0.331,-2.012,2.223,-0.316,-1.995,2.276,3.670,6.063,-0.891,0.055
C10,-0.237,-0.591,3.186,-0.353,-0.808,3.217,-9.581,-19.145,7.108,2.743
O11,0.033,0.415,2.744,0.119,0.383,2.603,4.088,16.666,-12.287,0.775
C12,0.113,-0.896,-1.353,0.251,-0.921,-1.448,1.283,-3.121,-5.082,0.369
C13,-0.387,-0.205,-2.420,-0.578,-0.285,-2.354,-3.060,0.464,2.083,0.342
H14,-2.102,3.274,-2.116,-2.196,3.359,-2.242,0.600,-0.310,-3.258,0.164
H15,-2.321,3.370,-3.952,-2.438,3.273,-4.000,-4.533,1.763,-4.983,0.299
H16,-0.614,3.756,-3.413,-0.812,3.562,-3.345,-3.168,-2.112,0.393,0.532
H17,-0.093,2.892,-1.366,-0.188,2.906,-1.248,-0.369,-1.734,0.000,0.005
H18,1.498,1.756,0.476,1.261,1.757,0.344,-2.722,-1.300,-2.876,0.512
H19,2.788,-0.097,1.740,2.737,-0.079,1.602,-0.781,-0.194,-1.480,0.120
H20,3.051,-1.768,-0.210,3.063,-1.847,0.030,-0.930,0.953,0.885,0.063
H21,1.654,-2.737,2.741,1.713,-2.640,2.645,1.514,-0.623,1.902,-0.077
H22,1.025,-3.203,1.124,1.026,-3.255,1.166,0.923,0.077,0.776,0.015
H23,-0.774,-2.681,2.820,-0.763,-2.849,2.792,-1.791,-2.645,1.849,0.186
H24,-1.003,-1.554,1.449,-0.961,-1.783,1.417,0.722,-1.258,-0.127,0.161
H25,-1.364,-0.551,3.563,-1.367,-0.664,3.604,1.049,-0.755,0.141,0.044
H26,0.277,-1.014,3.976,0.307,-0.978,4.067,1.834,0.033,2.097,0.124
H27,-0.506,0.411,1.809,-0.429,0.558,1.833,2.086,1.153,2.815,0.199
H28,0.387,-1.940,-1.745,0.369,-1.995,-1.526,-0.554,0.993,1.743,0.169
H29,-1.007,-0.681,-3.095,-1.104,-0.833,-3.123,-0.548,-1.134,-1.873,0.139

Sum of the work: 10.413 eV. Energy above the relaxed shape: 9.811 eV